Calculated conformers of C=C[C@@H]1CC[C@@]2(/C=C/c3cnsn3)CN[C@@](C=C)(OC)[C@@H]12 (isolated molecules, atoms numbered as in the SMILES, hydrogens last, ±0.1 kcal/mol):

conformer	shape	ΔE (kcal/mol)
1	C1-C2-C3-C4 -122°; C5-C6-C7-C8 3°; C7-C8-C9-C10 -3°; N15-C16-C17-C18 12°; N15-C16-O19-C20 -57°	0.00
2	C1-C2-C3-C4 -2°; C5-C6-C7-C8 1°; C7-C8-C9-C10 -2°; N15-C16-C17-C18 11°; N15-C16-O19-C20 -64°	0.19
3	C1-C2-C3-C4 -122°; C5-C6-C7-C8 -139°; C7-C8-C9-C10 -2°; N15-C16-C17-C18 141°; N15-C16-O19-C20 -50°	0.20
4	C1-C2-C3-C4 131°; C5-C6-C7-C8 3°; C7-C8-C9-C10 177°; N15-C16-C17-C18 9°; N15-C16-O19-C20 -59°	0.84
5	C1-C2-C3-C4 -1°; C5-C6-C7-C8 -101°; C7-C8-C9-C10 -5°; N15-C16-C17-C18 11°; N15-C16-O19-C20 -67°	0.96